# Calculated reaction thermochemistry (isolated molecules, 298.15 K, machine-learned potential, ±3 kJ/mol)

reaction: type; heat of reaction (kJ/mol)
- CC(=O)Nc1csc(F)n1 + C (methane) ⇌ CC (ethane) + O=CNc1csc(F)n1: exchange of groups with methane; 38.2
- CC(=O)Nc1csc(F)n1 + ClCl (chlorine) ⇌ CC(=O)Nc1nc(F)sc1Cl + Cl (hydrogen chloride): chlorination of the aromatic ring; -80.2
- CC(=O)Nc1csc(F)n1 + O[N+](=O)[O-] (nitric acid) ⇌ CC(=O)Nc1nc(F)sc1[N+](=O)[O-] + O (water): nitration of the aromatic ring with nitric acid; -95.2
- CC(=O)Nc1csc(F)n1 + ClCl (chlorine) ⇌ O=C(CCl)Nc1csc(F)n1 + Cl (hydrogen chloride): chlorination of a saturated carbon; -109.4
- CC(=O)Nc1csc(F)n1 + O (water) ⇌ CC(=O)O (acetic acid) + Nc1csc(F)n1: hydrolysis of the C(=O)-N bond; 15.4
- CSc1cc(C)no1 + ClCl (chlorine) ⇌ CSc1cc(CCl)no1 + Cl (hydrogen chloride): chlorination of a saturated carbon; -105.0
- CSc1cc(C)no1 + ClCl (chlorine) ⇌ Cc1cc(SCCl)on1 + Cl (hydrogen chloride): chlorination of a saturated carbon; -108.2
- CSc1cc(C)no1 + OO (hydrogen peroxide) ⇌ Cc1cc(S(C)=O)on1 + O (water): oxidation of the sulfur atom with hydrogen peroxide; -194.9
- CSc1cc(C)no1 + O[N+](=O)[O-] (nitric acid) ⇌ CSc1onc(C)c1[N+](=O)[O-] + O (water): nitration of the aromatic ring with nitric acid; -117.7
- CSc1cc(C)no1 + ClCl (chlorine) ⇌ CSc1onc(C)c1Cl + Cl (hydrogen chloride): chlorination of the aromatic ring; -108.4
- O=[N+]([O-])c1cccc(S(=O)(=O)NCO)c1 + O[N+](=O)[O-] (nitric acid) ⇌ O=[N+]([O-])c1cc([N+](=O)[O-])cc(S(=O)(=O)NCO)c1 + O (water): nitration of the aromatic ring with nitric acid; -106.1
- O=[N+]([O-])c1cccc(S(=O)(=O)NCO)c1 ⇌ O=CNS(=O)(=O)c1cccc([N+](=O)[O-])c1 + [H][H] (hydrogen): loss of hydrogen from the alcohol; 49.9
- O=[N+]([O-])c1cccc(S(=O)(=O)NCO)c1 + ClCl (chlorine) ⇌ O=[N+]([O-])c1cccc(S(=O)(=O)NC(O)Cl)c1 + Cl (hydrogen chloride): chlorination of a saturated carbon; -119.2
- O=[N+]([O-])c1cccc(S(=O)(=O)NCO)c1 + 3 [H][H] (hydrogen) ⇌ Nc1cccc(S(=O)(=O)NCO)c1 + 2 O (water): reduction of the nitro group with hydrogen; -470.4
- O=[N+]([O-])c1cccc(S(=O)(=O)NCO)c1 + ClCl (chlorine) ⇌ O=[N+]([O-])c1cc(S(=O)(=O)NCO)ccc1Cl + Cl (hydrogen chloride): chlorination of the aromatic ring; -90.8
- O=[N+]([O-])c1cccc(S(=O)(=O)NCO)c1 + O[N+](=O)[O-] (nitric acid) ⇌ O=[N+]([O-])c1ccc(S(=O)(=O)NCO)cc1[N+](=O)[O-] + O (water): nitration of the aromatic ring with nitric acid; -72.5
- O=[N+]([O-])c1cccc(S(=O)(=O)NCO)c1 + ClCl (chlorine) ⇌ O=[N+]([O-])c1ccc(Cl)c(S(=O)(=O)NCO)c1 + Cl (hydrogen chloride): chlorination of the aromatic ring; -105.8
- CC(C)(C)CC(=O)C=CCCO + C (methane) ⇌ CCC(C)(C)C + O=CC=CCCO: exchange of groups with methane; 35.3
- CC(C)(C)CC(=O)C=CCCO + C#N (hydrogen cyanide) ⇌ CC(C)(C)CC(O)(C#N)C=CCCO: addition of hydrogen cyanide to the carbonyl group; -25.6
- CC(C)(C)CC(=O)C=CCCO + [H][H] (hydrogen) ⇌ CC(C)(C)CC(O)C=CCCO: hydrogenation of the C=O bond; -47.4
- CC(C)(C)CC(=O)C=CCCO ⇌ CC(C)(C)CC(=O)C=CCC=O + [H][H] (hydrogen): loss of hydrogen from the alcohol; 76.9
- CC(C)(C)CC(=O)C=CCCO + Br (hydrogen bromide) ⇌ CC(C)(C)CC(=O)CC(Br)CCO: addition of hydrogen bromide to the C=C bond; -63.7
- CC(C)(C)CC(=O)C=CCCO + Cl (hydrogen chloride) ⇌ CC(C)(C)CC(=O)CC(Cl)CCO: addition of hydrogen chloride to the C=C bond; -57.7
- CC(C)(C)CC(=O)C=CCCO + CN (methylamine) ⇌ CN=C(C=CCCO)CC(C)(C)C + O (water): imine formation with methylamine; 3.8
- CC(C)(C)CC(=O)C=CCCO + BrBr (bromine) ⇌ CC(C)(C)CC(=O)C(Br)C(Br)CCO: addition of bromine to the C=C bond; -108.2
- CSC1CN1C + OO (hydrogen peroxide) ⇌ CN1CC1S(C)=O + O (water): oxidation of the sulfur atom with hydrogen peroxide; -214.6
- CSC1CN1C + ClCl (chlorine) ⇌ CSC1(Cl)CN1C + Cl (hydrogen chloride): chlorination of a saturated carbon; -120.6
- CSC1CN1C + ClCl (chlorine) ⇌ CSC1C(Cl)N1C + Cl (hydrogen chloride): chlorination of a saturated carbon; -119.1
- C#Cc1c[nH]c(C=C)n1 + Cl (hydrogen chloride) ⇌ C#Cc1c[nH]c(CCCl)n1: addition of hydrogen chloride to the C=C bond; -57.7
- C#Cc1c[nH]c(C=C)n1 + [H][H] (hydrogen) ⇌ C=Cc1c[nH]c(C=C)n1: hydrogenation of the C#C bond to C=C; -181.3
- C#Cc1c[nH]c(C=C)n1 + Br (hydrogen bromide) ⇌ C#Cc1c[nH]c(CCBr)n1: addition of hydrogen bromide to the C=C bond; -66.1
- C#Cc1c[nH]c(C=C)n1 + C (methane) ⇌ C#Cc1c[nH]c(C)n1 + C=C (ethylene): exchange of groups with methane; 27.5
- C#Cc1c[nH]c(C=C)n1 + O (water) ⇌ C#Cc1c[nH]c(CCO)n1: addition of water to the C=C bond; -41.6
- C#Cc1c[nH]c(C=C)n1 + ClCl (chlorine) ⇌ C#Cc1nc(C=C)[nH]c1Cl + Cl (hydrogen chloride): chlorination of the aromatic ring; -108.4
- C#Cc1c[nH]c(C=C)n1 + C=CC=C (1,3-butadiene) ⇌ C#Cc1c[nH]c(C2CC=CCC2)n1: Diels-Alder reaction with 1,3-butadiene; -162.2
- C#Cc1c[nH]c(C=C)n1 + BrBr (bromine) ⇌ C#Cc1c[nH]c(C(Br)CBr)n1: addition of bromine to the C=C bond; -105.6
- CC=CCc1ccccc1 + Cl (hydrogen chloride) ⇌ CCC(Cl)Cc1ccccc1: addition of hydrogen chloride to the C=C bond; -67.1
- CC=CCc1ccccc1 + C=CC=C (1,3-butadiene) ⇌ CC1CC=CCC1Cc1ccccc1: Diels-Alder reaction with 1,3-butadiene; -163.6
- CC=CCc1ccccc1 + O[N+](=O)[O-] (nitric acid) ⇌ CC=CCc1ccccc1[N+](=O)[O-] + O (water): nitration of the aromatic ring with nitric acid; -120.5
- CC=CCc1ccccc1 + Br (hydrogen bromide) ⇌ CC(Br)CCc1ccccc1: addition of hydrogen bromide to the C=C bond; -78.9
- CC=CCc1ccccc1 + ClCl (chlorine) ⇌ ClCC=CCc1ccccc1 + Cl (hydrogen chloride): chlorination of a saturated carbon; -116.7
- CC=CCc1ccccc1 + ClCl (chlorine) ⇌ CC=CC(Cl)c1ccccc1 + Cl (hydrogen chloride): chlorination of a saturated carbon; -122.1
- CC=CCc1ccccc1 + O (water) ⇌ CCC(O)Cc1ccccc1: addition of water to the C=C bond; -48.5
- CC=CCc1ccccc1 + [H][H] (hydrogen) ⇌ CCCCc1ccccc1: hydrogenation of the C=C bond; -117.2
- Fc1coc(C(F)(F)F)n1 + C (methane) ⇌ Cc1nc(F)co1 + FC(F)F (fluoroform): exchange of groups with methane; -24.7
- Fc1coc(C(F)(F)F)n1 + O[N+](=O)[O-] (nitric acid) ⇌ O=[N+]([O-])c1oc(C(F)(F)F)nc1F + O (water): nitration of the aromatic ring with nitric acid; -72.9
- Fc1coc(C(F)(F)F)n1 + ClCl (chlorine) ⇌ Fc1nc(C(F)(F)F)oc1Cl + Cl (hydrogen chloride): chlorination of the aromatic ring; -97.0
- COCC(=O)NCCl + C (methane) ⇌ CC(=O)NCCl + COC (dimethyl ether): exchange of groups with methane; 28.4
- COCC(=O)NCCl + C (methane) ⇌ CCOC + O=CNCCl: exchange of groups with methane; 41.5
- COCC(=O)NCCl + ClCl (chlorine) ⇌ O=C(COCCl)NCCl + Cl (hydrogen chloride): chlorination of a saturated carbon; -129.3
- COCC(=O)NCCl + O (water) ⇌ COCC(=O)NCO + Cl (hydrogen chloride): exchange of chlorine for hydroxyl; 4.7
- COCC(=O)NCCl + ClCl (chlorine) ⇌ COC(Cl)C(=O)NCCl + Cl (hydrogen chloride): chlorination of a saturated carbon; -124.9
- COCC(=O)NCCl + O (water) ⇌ COCC(=O)O + NCCl: hydrolysis of the C(=O)-N bond; 21.4
- N#Cc1cscc1C(=O)O + CO (methanol) ⇌ COC(=O)c1cscc1C#N + O (water): esterification with methanol; -24.3
- N#Cc1cscc1C(=O)O ⇌ N#Cc1ccsc1 + O=C=O (carbon dioxide): loss of carbon dioxide; -30.1
- N#Cc1cscc1C(=O)O + CN (methylamine) ⇌ CNC(=O)c1cscc1C#N + O (water): condensation of the acid with methylamine; -40.0
- N#Cc1cscc1C(=O)O + O[N+](=O)[O-] (nitric acid) ⇌ N#Cc1c(C(=O)O)csc1[N+](=O)[O-] + O (water): nitration of the aromatic ring with nitric acid; -81.5
- N#Cc1cscc1C(=O)O + C (methane) ⇌ Cc1cscc1C#N + O=CO (formic acid): exchange of groups with methane; 23.0
- N#Cc1cscc1C(=O)O + O[N+](=O)[O-] (nitric acid) ⇌ N#Cc1csc([N+](=O)[O-])c1C(=O)O + O (water): nitration of the aromatic ring with nitric acid; -71.6
- N#Cc1cscc1C(=O)O + ClCl (chlorine) ⇌ N#Cc1csc(Cl)c1C(=O)O + Cl (hydrogen chloride): chlorination of the aromatic ring; -90.5
- N#Cc1cscc1C(=O)O + C (methane) ⇌ C#N (hydrogen cyanide) + Cc1cscc1C(=O)O: exchange of groups with methane; 20.4
- C#Cc1ccc2ccccc2c1 + O[N+](=O)[O-] (nitric acid) ⇌ C#Cc1ccc2ccccc2c1[N+](=O)[O-] + O (water): nitration of the aromatic ring with nitric acid; -99.8
- C#Cc1ccc2ccccc2c1 + ClCl (chlorine) ⇌ C#Cc1cc2ccccc2cc1Cl + Cl (hydrogen chloride): chlorination of the aromatic ring; -117.3
- C#Cc1ccc2ccccc2c1 + O[N+](=O)[O-] (nitric acid) ⇌ C#Cc1ccc2ccc([N+](=O)[O-])cc2c1 + O (water): nitration of the aromatic ring with nitric acid; -126.8
- C#Cc1ccc2ccccc2c1 + [H][H] (hydrogen) ⇌ C=Cc1ccc2ccccc2c1: hydrogenation of the C#C bond to C=C; -172.7
- C#Cc1ccc2ccccc2c1 + ClCl (chlorine) ⇌ C#Cc1ccc2c(Cl)cccc2c1 + Cl (hydrogen chloride): chlorination of the aromatic ring; -121.7
- C#Cc1ccc2ccccc2c1 + C (methane) ⇌ C#C (acetylene) + Cc1ccc2ccccc2c1: exchange of groups with methane; 32.9